# Calculated enthalpies of homolysis of CSC1CCCC(C(N)=O)C1 (gas phase, 298.15 K, ±0.5 kcal/mol)

bond	radicals formed	enthalpy of homolysis (kcal/mol)
N-H	CSC1CCCC(C([NH])=O)C1 + hydrogen atom ([H])	111.9
C-H	CSC1CC[CH]C(C(N)=O)C1 + hydrogen atom ([H])	99.7
C-H	CSC1C[CH]CC(C(N)=O)C1 + hydrogen atom ([H])	98.9
C-H	CSC1[CH]C(C(N)=O)CCC1 + hydrogen atom ([H])	98.5
C-N	CSC1CCCC([C]=O)C1 + amino radical ([NH2])	98.2
C-H	CSC1[CH]CCC(C(N)=O)C1 + hydrogen atom ([H])	97.7
C-H	[CH2]SC1CCCC(C(N)=O)C1 + hydrogen atom ([H])	93.3
C-H	CS[C]1CCCC(C(N)=O)C1 + hydrogen atom ([H])	92.3
C-H	CSC1CCC[C](C(N)=O)C1 + hydrogen atom ([H])	91.8
C-C	CSC1C[CH]CCC1 + N[C]=O	86.0
C-S	methyl radical ([CH3]) + NC(=O)C1CCCC([S])C1	73.3
C-S	C[S] + NC(=O)C1C[CH]CCC1	72.3